Computed conformers (gas phase, atoms numbered as in the SMILES, hydrogens last, ±0.004 eV)

Oc1cccc(/N=N/[C@@H]2NCC[C@@H]3SCCC[C@@H]23)n1

conformer	shape	ΔE (eV)
1	H20-O1-C2-C3 179°; C5-C6-N7-N8 29°; N7-N8-C9-N10 27°; N8 on C9 equatorial; S14 on C13 equatorial; C17 on C18 equatorial; C12 on C13 equatorial; C9 on C18 equatorial	0.000
2	H20-O1-C2-C3 -179°; C5-C6-N7-N8 -15°; N7-N8-C9-N10 -125°; N8 on C9 equatorial; S14 on C13 equatorial; C17 on C18 equatorial; C12 on C13 equatorial; C9 on C18 equatorial	0.003
3	H20-O1-C2-C3 180°; C5-C6-N7-N8 28°; N7-N8-C9-N10 -126°; N8 on C9 equatorial; S14 on C13 equatorial; C17 on C18 equatorial; C12 on C13 equatorial; C9 on C18 equatorial	0.007
4	H20-O1-C2-C3 180°; C5-C6-N7-N8 -7°; N7-N8-C9-N10 26°; N8 on C9 equatorial; S14 on C13 equatorial; C17 on C18 equatorial; C12 on C13 equatorial; C9 on C18 equatorial	0.013

Oc1cccc(/N=N/[C@@H]2NCC[C@@H]3SCCC[C@H]23)n1

conformer	shape	ΔE (eV)
1	H20-O1-C2-C3 -179°; C5-C6-N7-N8 -28°; N7-N8-C9-N10 -18°; N8 on C9 equatorial; S14 on C13 equatorial; C17 on C18 axial; C12 on C13 axial; C9 on C18 equatorial	0.000
2	H20-O1-C2-C3 180°; C5-C6-N7-N8 -160°; N7-N8-C9-N10 -16°; N8 on C9 equatorial; S14 on C13 equatorial; C17 on C18 axial; C12 on C13 axial; C9 on C18 equatorial	0.041
3	H20-O1-C2-C3 179°; C5-C6-N7-N8 24°; N7-N8-C9-N10 -156°; N8 on C9 equatorial; S14 on C13 equatorial; C17 on C18 axial; C12 on C13 axial; C9 on C18 equatorial	0.056
4	H20-O1-C2-C3 -179°; C5-C6-N7-N8 156°; N7-N8-C9-N10 -167°; N8 on C9 equatorial; S14 on C13 equatorial; C17 on C18 axial; C12 on C13 axial; C9 on C18 equatorial	0.094
5	H20-O1-C2-C3 -180°; C5-C6-N7-N8 -27°; N7-N8-C9-N10 -17°	0.196